One bond to hydrogen stretched or pressed, computed positions (Å) and forces (eV/Å, ±0.009). Atoms in the order of the SMILES, hydrogens last

| molecule | bond | relaxed length (Å) | length (Å) | force on H, away from its neighbour (eV/Å) | energy above the relaxed shape (eV) |
| --- | --- | --- | --- | --- | --- |
| C#CCCCN | C4–H10 | 1.09 | 1.31 | -3.88 | 0.52 |
| O=C(CCC(=O)c1ccco1)Cc1ccccc1 | C15–H29 | 1.08 | 0.99 | 3.86 | 0.15 |
| C#CCCCC(C)=O | C4–H12 | 1.09 | 1.31 | -3.89 | 0.52 |
| CC/C=N\C(=O)Cc1ccc(N)cc1 | C7–H21 | 1.09 | 1.00 | 3.75 | 0.15 |
| C#C[SiH2]CC1CC1 | C6–H14 | 1.08 | 1.40 | -4.71 | 1.03 |
| Cc1ccc(/C=C\C=C/B(O)O)cc1 | C1–H15 | 1.09 | 0.96 | 6.33 | 0.36 |

C#CCCCN

{"atoms": ["C", "C", "C", "C", "C", "N", "H", "H", "H", "H", "H", "H", "H", "H", "H"],
 "positions": [[1.89, 0.93, -1.98], [0.78, 0.63, -1.63], [-0.56, 0.27, -1.16], [-0.77, 0.62, 0.31], [0.1, -0.22, 1.24], [-0.3, -1.63, 1.15], [2.86, 1.2, -2.31], [-1.3, 0.8, -1.78], [-0.72, -0.8, -1.3], [-0.5, 1.89, 0.51], [-1.82, 0.47, 0.57], [1.14, -0.14, 0.92], [0.04, 0.18, 2.25], [0.38, -2.22, 1.61], [-1.18, -1.77, 1.63]],
 "forces": [[-0.01, -0.01, 0.0], [0.04, 0.0, -0.01], [0.02, 0.24, 0.02], [0.68, 3.18, 0.44], [0.1, 0.18, 0.09], [-0.05, 0.03, -0.04], [-0.01, 0.0, 0.0], [0.01, -0.01, 0.02], [-0.01, -0.02, 0.04], [-0.8, -3.76, -0.56], [0.04, 0.19, 0.03], [-0.01, 0.0, 0.0], [0.0, -0.01, -0.02], [0.01, 0.01, -0.01], [0.0, 0.0, 0.01]]}

O=C(CCC(=O)c1ccco1)Cc1ccccc1

{"atoms": ["O", "C", "C", "C", "C", "O", "C", "C", "C", "C", "O", "C", "C", "C", "C", "C", "C", "C", "H", "H", "H", "H", "H", "H", "H", "H", "H", "H", "H", "H", "H", "H"],
 "positions": [[-1.38, -0.07, -1.51], [-0.61, 0.51, -0.78], [-0.12, -0.13, 0.51], [-0.07, -1.64, 0.39], [0.95, -2.07, -0.64], [1.65, -1.27, -1.24], [1.07, -3.5, -0.92], [1.84, -4.19, -1.81], [1.51, -5.56, -1.63], [0.58, -5.6, -0.65], [0.29, -4.36, -0.2], [-0.12, 1.91, -1.07], [-0.47, 2.85, 0.05], [0.51, 3.39, 0.88], [0.17, 4.23, 1.94], [-1.17, 4.54, 2.17], [-2.16, 4.0, 1.35], [-1.81, 3.17, 0.3], [0.86, 0.28, 0.76], [-0.81, 0.17, 1.3], [0.17, -2.11, 1.34], [-1.04, -2.03, 0.09], [2.53, -3.75, -2.5], [1.92, -6.41, -2.16], [0.04, -6.41, -0.18], [0.96, 1.86, -1.21], [-0.58, 2.23, -2.01], [1.55, 3.15, 0.7], [0.88, 4.61, 2.52], [-1.44, 5.19, 2.99], [-3.19, 4.24, 1.53], [-2.58, 2.75, -0.34]],
 "forces": [[-0.02, -0.01, -0.01], [0.01, 0.02, 0.0], [0.0, 0.0, 0.01], [0.02, -0.01, 0.03], [0.0, -0.02, 0.01], [0.01, 0.01, -0.01], [-0.01, -0.01, 0.0], [0.0, 0.0, 0.0], [-0.03, 0.04, 0.04], [0.01, 0.01, 0.0], [0.0, -0.02, -0.01], [0.0, 0.0, 0.01], [0.03, -0.01, 0.0], [-0.07, -0.03, -0.05], [-2.63, -1.42, -2.17], [-0.05, -0.06, -0.08], [-0.02, 0.04, 0.06], [0.01, -0.02, -0.03], [-0.01, -0.01, -0.01], [0.0, 0.0, 0.0], [0.0, 0.01, -0.02], [-0.01, 0.0, 0.0], [0.01, 0.01, 0.0], [0.01, -0.02, -0.01], [0.0, 0.01, -0.01], [0.0, 0.0, 0.01], [0.0, 0.0, 0.0], [-0.01, 0.01, 0.01], [2.76, 1.47, 2.26], [0.0, 0.01, 0.01], [0.0, -0.01, -0.02], [-0.01, 0.0, 0.0]]}

C#CCCCC(C)=O

{"atoms": ["C", "C", "C", "C", "C", "C", "C", "O", "H", "H", "H", "H", "H", "H", "H", "H", "H", "H"],
 "positions": [[-0.45, 2.64, 1.58], [0.06, 2.2, 0.57], [0.64, 1.65, -0.65], [-0.29, 0.65, -1.34], [-0.68, -0.52, -0.45], [0.48, -1.44, -0.11], [0.22, -2.47, 0.96], [1.55, -1.36, -0.67], [-0.88, 3.04, 2.46], [0.87, 2.46, -1.33], [1.58, 1.15, -0.4], [-1.38, 1.27, -1.72], [0.21, 0.27, -2.23], [-1.44, -1.14, -0.93], [-1.13, -0.17, 0.48], [-0.71, -3.0, 0.77], [1.05, -3.16, 1.02], [0.1, -1.96, 1.92]],
 "forces": [[0.04, -0.03, -0.07], [-0.02, 0.02, 0.06], [-0.22, 0.13, -0.08], [-2.71, 1.56, -0.92], [-0.2, 0.12, -0.06], [-0.01, -0.02, 0.03], [0.03, 0.0, -0.01], [0.06, 0.01, -0.04], [-0.01, 0.01, 0.02], [0.0, -0.03, 0.02], [0.01, -0.06, -0.01], [3.23, -1.85, 1.12], [-0.17, 0.1, -0.06], [0.02, 0.0, 0.01], [0.0, 0.0, 0.0], [-0.01, 0.0, 0.0], [-0.02, 0.01, -0.01], [-0.01, 0.01, 0.01]]}

CC/C=N\C(=O)Cc1ccc(N)cc1

{"atoms": ["C", "C", "C", "N", "C", "O", "C", "C", "C", "C", "C", "N", "C", "C", "H", "H", "H", "H", "H", "H", "H", "H", "H", "H", "H", "H", "H", "H"],
 "positions": [[1.71, 1.65, -0.36], [1.98, 0.98, 0.98], [1.0, 1.43, 2.02], [0.23, 0.71, 2.73], [0.25, -0.69, 2.66], [1.15, -1.36, 3.13], [-0.98, -1.28, 2.01], [-1.01, -0.98, 0.54], [-0.19, -1.69, -0.34], [-0.18, -1.4, -1.7], [-0.99, -0.39, -2.22], [-0.92, -0.06, -3.58], [-1.81, 0.32, -1.35], [-1.82, 0.03, 0.01], [1.71, 2.73, -0.27], [2.46, 1.37, -1.09], [0.74, 1.35, -0.75], [2.98, 1.27, 1.34], [1.97, -0.11, 0.89], [0.92, 2.51, 2.16], [-0.96, -2.27, 2.18], [-1.86, -0.86, 2.5], [0.44, -2.48, 0.04], [0.47, -1.96, -2.36], [-0.63, -0.81, -4.17], [-1.76, 0.39, -3.93], [-2.45, 1.11, -1.73], [-2.46, 0.59, 0.67]],
 "forces": [[0.04, 0.01, -0.02], [-0.02, 0.01, 0.01], [-0.01, -0.02, 0.02], [0.04, -0.01, 0.0], [-0.05, 0.15, -0.04], [0.01, -0.05, 0.01], [-0.1, 3.5, -0.55], [-0.02, 0.08, 0.01], [-0.01, -0.01, 0.0], [0.02, -0.01, 0.01], [0.0, 0.01, -0.03], [0.02, -0.04, 0.0], [-0.03, 0.01, 0.03], [0.01, 0.0, -0.03], [0.0, -0.01, 0.0], [-0.01, 0.0, 0.02], [-0.02, -0.01, 0.0], [0.01, -0.01, 0.0], [0.0, 0.0, 0.0], [0.0, 0.01, 0.0], [0.09, -3.7, 0.61], [0.02, 0.05, -0.03], [0.01, 0.0, 0.0], [0.0, 0.0, 0.0], [-0.01, 0.02, 0.01], [-0.01, 0.01, 0.0], [0.01, -0.01, 0.0], [0.0, 0.0, 0.01]]}

C#C[SiH2]CC1CC1

{"atoms": ["C", "C", "Si", "C", "C", "C", "C", "H", "H", "H", "H", "H", "H", "H", "H", "H", "H"],
 "positions": [[3.02, 0.03, 1.9], [1.94, -0.49, 1.71], [0.3, -1.23, 1.41], [-0.84, 0.07, 0.68], [-0.31, 0.61, -0.63], [-1.26, 1.19, -1.64], [-0.6, -0.14, -1.9], [3.97, 0.48, 2.07], [-0.23, -1.73, 2.69], [0.46, -2.36, 0.48], [-1.82, -0.38, 0.52], [-0.97, 0.88, 1.4], [0.66, 1.08, -0.58], [-0.84, 2.29, -2.4], [-2.31, 1.18, -1.39], [0.16, -0.19, -2.66], [-1.22, -1.03, -1.82]],
 "forces": [[-0.01, 0.0, 0.0], [-0.03, -0.01, -0.01], [0.02, -0.01, 0.02], [-0.05, 0.04, 0.0], [0.07, 0.17, -0.06], [1.39, 3.13, -2.2], [0.08, 0.16, -0.15], [0.02, 0.01, 0.0], [0.0, 0.01, -0.02], [0.0, -0.01, -0.01], [0.0, 0.0, 0.0], [0.01, 0.0, 0.0], [0.0, -0.02, 0.01], [-1.47, -3.68, 2.54], [0.03, 0.24, -0.15], [-0.01, -0.02, 0.04], [-0.05, -0.02, -0.03]]}

Cc1ccc(/C=C\C=C/B(O)O)cc1

{"atoms": ["C", "C", "C", "C", "C", "C", "C", "C", "C", "B", "O", "O", "C", "C", "H", "H", "H", "H", "H", "H", "H", "H", "H", "H", "H", "H", "H"],
 "positions": [[-3.39, -1.1, -3.22], [-2.13, -0.66, -2.53], [-1.62, -1.37, -1.44], [-0.47, -0.95, -0.78], [0.21, 0.19, -1.19], [1.44, 0.66, -0.54], [1.7, 0.7, 0.79], [0.74, 0.38, 1.83], [1.01, 0.31, 3.15], [2.38, 0.5, 3.87], [2.48, 0.45, 5.24], [3.54, 0.72, 3.18], [-0.27, 0.88, -2.31], [-1.42, 0.46, -2.96], [-4.16, -0.69, -2.81], [-3.51, -2.18, -3.16], [-3.38, -0.81, -4.27], [-2.13, -2.26, -1.1], [-0.09, -1.54, 0.04], [2.21, 1.04, -1.2], [2.67, 1.04, 1.11], [-0.28, 0.22, 1.51], [0.16, 0.1, 3.79], [1.64, 0.29, 5.67], [4.28, 0.81, 3.78], [0.26, 1.75, -2.67], [-1.78, 1.02, -3.82]],
 "forces": [[4.77, -2.56, -2.63], [0.11, -0.06, 0.0], [-0.01, 0.0, -0.01], [-0.01, 0.02, -0.02], [-0.02, 0.0, -0.01], [0.03, 0.01, -0.01], [0.01, 0.0, 0.03], [0.02, 0.01, -0.01], [0.02, 0.0, 0.0], [0.0, 0.01, -0.01], [0.02, 0.0, -0.01], [-0.01, 0.0, -0.01], [0.0, -0.01, 0.02], [-0.02, 0.01, -0.01], [-5.05, 2.68, 2.72], [0.09, -0.03, -0.05], [0.08, -0.06, -0.03], [0.01, 0.02, -0.01], [0.01, -0.01, 0.02], [-0.01, 0.0, 0.01], [-0.02, -0.01, -0.01], [-0.01, 0.0, 0.0], [-0.01, 0.0, 0.01], [-0.02, 0.0, 0.01], [0.01, 0.0, 0.01], [0.01, 0.02, -0.01], [0.01, -0.01, 0.0]]}